Vibrations of C(=C/c1ccccc1)/C=N/Cc1ccccc1, C16H15N, computed (isolated molecules, harmonic):

Frequencies (harmonic, cm-1): 5, 12, 34, 57, 72, 161, 170, 195, 231, 288, 300, 376, 409, 414, 438, 448, 490, 530, 560, 612, 627, 628, 687, 709, 713, 750, 764, 791, 830, 834, 859, 863, 924, 940, 980, 987, 992, 1000, 1005, 1007, 1016, 1019, 1022, 1046, 1050, 1052, 1098, 1104, 1121, 1172, 1173, 1198, 1200, 1210, 1231, 1238, 1257, 1325, 1327, 1349, 1356, 1361, 1385, 1444, 1481, 1488, 1496, 1531, 1533, 1621, 1634, 1645, 1654, 1658, 1692, 2989, 3044, 3061, 3155, 3170, 3176, 3180, 3182, 3189, 3189, 3192, 3197, 3199, 3207, 3209
Zero-point energy: 166.1 kcal/mol
Entropy at 298.15 K (vibrations below 60 cm^-1 counted as 60): 508.2 J/(mol K)
Rotational constants (GHz): 1.035, 0.188, 0.168